## Isomers, computed (isolated molecules, 298.15 K)

### C6H10ClO2P (±0.5 kcal/mol)

isomer: ΔH relative to the lowest isomer listed (kcal/mol)
CP(C)COC(=O)/C=C/Cl: 9.1
CP(C)/C(O)=C/C(=O)CCl: 4.8
CP(C)CC(=O)/C=C(\O)Cl: 0.0

### C13H24N2O4S2 (±0.9 kcal/mol)

CCO[C@H]1CC[C@H]2[C@H]([N+](=O)[O-])C[C@@](NO)(SC)C[C@]2(S)C1: 74.6
CCO[C@H]1CC[C@H]2CSCC[C@]2(C=O)C[C@H](S(N)(=O)=O)N1: 0.0

### C4H4F3NO (±0.4 kcal/mol)

N=C/C=C/OC(F)(F)F: 17.2
FC(F)(F)C1=NCCO1: 10.1
O=C(CC(F)F)/N=C/F: 9.1
O=C1NC[C@H]1C(F)(F)F: 0.0

### C8H10O4 (±0.2 kcal/mol)

O=C(O)[C@H]1C[C@@H](C2CC2)C(=O)O1: 0.5
O=C(O)[C@H]1C[C@H](C2CC2)C(=O)O1: 0.0